Electron affinities of radicals, computed (isolated molecules, 298.15 K, ±1.8 kJ/mol)

{"radical": "O=C1C=C[N]C=C1", "anion": "O=c1cc[n-]cc1", "electron_affinity_kj_per_mol": 286.7}